# Calculated conformers (gas phase, atoms numbered as in the SMILES, hydrogens last, machine-learned potential, ±0.1 kcal/mol)

## c1ccc(C[C@@H]2CC[C@@H]2c2ccccc2)cc1

{"conformer": "1", "shape": "C3-C4-C5-C6 -124°; C4-C5-C6-C7 176°; C8-C9-C10-C11 175°", "energy_above_the_lowest_kcal_per_mol": 0.00}
{"conformer": "2", "shape": "C3-C4-C5-C6 65°; C4-C5-C6-C7 178°; C8-C9-C10-C11 -33°", "energy_above_the_lowest_kcal_per_mol": 0.10}
{"conformer": "3", "shape": "C3-C4-C5-C6 48°; C4-C5-C6-C7 170°; C8-C9-C10-C11 -27°", "energy_above_the_lowest_kcal_per_mol": 0.30}
{"conformer": "4", "shape": "C3-C4-C5-C6 102°; C4-C5-C6-C7 -73°; C8-C9-C10-C11 -167°", "energy_above_the_lowest_kcal_per_mol": 0.34}
{"conformer": "5", "shape": "C3-C4-C5-C6 94°; C4-C5-C6-C7 -70°; C8-C9-C10-C11 -18°", "energy_above_the_lowest_kcal_per_mol": 0.60}

## CC(C)(CN)[N+](=O)[O-]

{"conformer": "1", "shape": "C1-C2-C4-N5 -57°; C2-C4-N5-H17 159°; C1-C2-N6-O7 138°", "energy_above_the_lowest_kcal_per_mol": 0.00}
{"conformer": "2", "shape": "C1-C2-C4-N5 -65°; C2-C4-N5-H17 -67°; C1-C2-N6-O7 -1°", "energy_above_the_lowest_kcal_per_mol": 0.32}
{"conformer": "3", "shape": "C1-C2-C4-N5 176°; C2-C4-N5-H17 -153°; C1-C2-N6-O7 113°", "energy_above_the_lowest_kcal_per_mol": 0.97}
{"conformer": "4", "shape": "C1-C2-C4-N5 -64°; C2-C4-N5-H17 61°; C1-C2-N6-O7 153°", "energy_above_the_lowest_kcal_per_mol": 1.94}

## C=CC[C@@H](C=C)OC/C=C\CF

{"conformer": "1", "shape": "C1-C2-C3-C4 118°; C2-C3-C4-C5 65°; C3-C4-C5-C6 -114°; C3-C4-O7-C8 172°; C4-O7-C8-C9 -70°", "energy_above_the_lowest_kcal_per_mol": 0.00}
{"conformer": "2", "shape": "C1-C2-C3-C4 122°; C2-C3-C4-C5 174°; C3-C4-C5-C6 -119°; C3-C4-O7-C8 169°; C4-O7-C8-C9 -69°", "energy_above_the_lowest_kcal_per_mol": 0.12}
{"conformer": "3", "shape": "C1-C2-C3-C4 -120°; C2-C3-C4-C5 176°; C3-C4-C5-C6 -120°; C3-C4-O7-C8 167°; C4-O7-C8-C9 180°", "energy_above_the_lowest_kcal_per_mol": 0.26}
{"conformer": "4", "shape": "C1-C2-C3-C4 119°; C2-C3-C4-C5 -62°; C3-C4-C5-C6 -119°; C3-C4-O7-C8 170°; C4-O7-C8-C9 -176°", "energy_above_the_lowest_kcal_per_mol": 0.55}

## N[C@@]1(C(=O)CCCCc2ccccc2)CS1

{"conformer": "1", "shape": "H17-N1-C2-C3 162°; N1-C2-C3-O4 -20°; C2-C3-C5-C6 155°; C3-C5-C6-C7 -69°; C5-C6-C7-C8 180°", "energy_above_the_lowest_kcal_per_mol": 0.00}
{"conformer": "2", "shape": "H17-N1-C2-C3 60°; N1-C2-C3-O4 139°; C2-C3-C5-C6 -163°; C3-C5-C6-C7 69°; C5-C6-C7-C8 -180°", "energy_above_the_lowest_kcal_per_mol": 1.19}
{"conformer": "3", "shape": "H17-N1-C2-C3 59°; N1-C2-C3-O4 137°; C2-C3-C5-C6 -159°; C3-C5-C6-C7 63°; C5-C6-C7-C8 58°", "energy_above_the_lowest_kcal_per_mol": 1.28}
{"conformer": "4", "shape": "H17-N1-C2-C3 69°; N1-C2-C3-O4 -165°; C2-C3-C5-C6 -172°; C3-C5-C6-C7 92°; C5-C6-C7-C8 -60°", "energy_above_the_lowest_kcal_per_mol": 1.91}

## COC(=O)[C@@H](C)OC(C)=O

{"conformer": "1", "shape": "C1-O2-C3-O4 -1°; O2-C3-C5-C6 78°; C3-C5-O7-C8 66°; C5-O7-C8-C9 -175°", "energy_above_the_lowest_kcal_per_mol": 0.00}
{"conformer": "2", "shape": "C1-O2-C3-O4 4°; O2-C3-C5-C6 -101°; C3-C5-O7-C8 66°; C5-O7-C8-C9 -178°", "energy_above_the_lowest_kcal_per_mol": 0.61}
{"conformer": "3", "shape": "C1-O2-C3-O4 -1°; O2-C3-C5-C6 78°; C3-C5-O7-C8 67°; C5-O7-C8-C9 -174°", "energy_above_the_lowest_kcal_per_mol": 1.02}
{"conformer": "4", "shape": "C1-O2-C3-O4 -6°; O2-C3-C5-C6 -161°; C3-C5-O7-C8 -54°; C5-O7-C8-C9 180°", "energy_above_the_lowest_kcal_per_mol": 1.91}
{"conformer": "5", "shape": "C1-O2-C3-O4 -1°; O2-C3-C5-C6 -168°; C3-C5-O7-C8 148°; C5-O7-C8-C9 -180°", "energy_above_the_lowest_kcal_per_mol": 2.09}

## CC(=O)O[C@@H]1CC[C@@H](C(C)C)C1=O

{"conformer": "1", "shape": "C1-C2-O4-C5 -173°; C2-O4-C5-C6 -155°; C7-C8-C9-C10 -62°", "energy_above_the_lowest_kcal_per_mol": 0.00}
{"conformer": "2", "shape": "C1-C2-O4-C5 179°; C2-O4-C5-C6 72°; C7-C8-C9-C10 -170°", "energy_above_the_lowest_kcal_per_mol": 0.22}
{"conformer": "3", "shape": "C1-C2-O4-C5 -179°; C2-O4-C5-C6 -86°; C7-C8-C9-C10 -64°", "energy_above_the_lowest_kcal_per_mol": 0.26}
{"conformer": "4", "shape": "C1-C2-O4-C5 178°; C2-O4-C5-C6 72°; C7-C8-C9-C10 -164°", "energy_above_the_lowest_kcal_per_mol": 0.40}